Effects of one substituent, computed (gas phase, 298.15 K, ±2 kJ/mol):

**Bond dissociation enthalpy**

| substituent | molecule | product | bond dissociation enthalpy (kJ/mol) |
| --- | --- | --- | --- |
| trifluoromethoxy | O=CN(CO)COC(F)(F)F | O=C[N]COC(F)(F)F + [CH2]O | 407.7 |
| methoxymethyl | COCCN(C=O)CO | COCC[N]C=O + [CH2]O | 413.2 |
| difluoromethyl | O=CN(CO)CC(F)F | O=C[N]CC(F)F + [CH2]O | 407.6 |
| trifluoromethyl | O=CN(CO)CC(F)(F)F | O=C[N]CC(F)(F)F + [CH2]O | 399.7 |
| ethynyl | C#CCN(C=O)CO | C#CC[N]C=O + [CH2]O | 399.8 |
| 2-furyl | O=CN(CO)Cc1ccco1 | O=C[N]Cc1ccco1 + [CH2]O | 403.8 |
| methylsulfonyl | CS(=O)(=O)CN(C=O)CO | CS(=O)(=O)C[N]C=O + [CH2]O | 418.2 |
| H | CN(C=O)CO | C[N]C=O + [CH2]O | 395.9 |

| substituent | molecule | product | bond dissociation enthalpy (kJ/mol) |
| --- | --- | --- | --- |
| dimethylamino | CN(C)C(N)CCC(=O)O | CN(C)[CH]N + [CH2]CC(=O)O | 347.8 |
| H | NCCCC(=O)O | [CH2]N + [CH2]CC(=O)O | 347.4 |
| 4-(trifluoromethyl)phenyl | NC(CCC(=O)O)c1ccc(C(F)(F)F)cc1 | N[CH]c1ccc(C(F)(F)F)cc1 + [CH2]CC(=O)O | 298.9 |
| trifluoromethoxy | NC(CCC(=O)O)OC(F)(F)F | N[CH]OC(F)(F)F + [CH2]CC(=O)O | 381.9 |
| methyl | CC(N)CCC(=O)O | C[CH]N + [CH2]CC(=O)O | 347.1 |
| ethyl | CCC(N)CCC(=O)O | CC[CH]N + [CH2]CC(=O)O | 348.5 |
| methylthio | CSC(N)CCC(=O)O | CS[CH]N + [CH2]CC(=O)O | 338.1 |
| 4-cyanophenyl | N#Cc1ccc(C(N)CCC(=O)O)cc1 | N#Cc1ccc([CH]N)cc1 + [CH2]CC(=O)O | 290.1 |

**Hydrogenation of the C=O bond with [H][H]**

| substituent | molecule | product | reaction enthalpy (kJ/mol) |
| --- | --- | --- | --- |
| amino | NCCC(N)CC=O | NCCC(N)CCO | -69.1 |
| acetamido | CC(=O)NC(CC=O)CCN | CC(=O)NC(CCN)CCO | -68.6 |
| trifluoromethyl | NCCC(CC=O)C(F)(F)F | NCCC(CCO)C(F)(F)F | -70.5 |
| dihydroxyboryl | NCCC(CC=O)B(O)O | NCCC(CCO)B(O)O | -66.1 |
| aminomethyl | NCCC(CN)CC=O | NCCC(CN)CCO | -73.5 |
| H | NCCCCC=O | NCCCCCO | -72.5 |
| 4-fluorophenyl | NCCC(CC=O)c1ccc(F)cc1 | NCCC(CCO)c1ccc(F)cc1 | -72.1 |